Calculated proton affinities of CS(=O)(=O)c1cccc(C(=O)NCS)c1 (gas phase, 298.15 K, from a machine-learned potential, ±0.03 eV)

ion formed	atom	proton affinity (eV)
CS(=O)(=O)c1cccc(C(=[OH+])NCS)c1	O	9.003
CS(=O)(=[OH+])c1cccc(C(=O)NCS)c1	O	8.509